**Bond lengths and angles (computed, isolated molecules, atoms numbered as in the SMILES, hydrogens last)**

C#CC/C=C/C=C\C=C\CC#N

bond	length (Å)
C1#C2	1.205
C2-C3	1.460
C3-C4	1.504
C4=C5	1.339
C5-C6	1.449
C6=C7	1.350
C7-C8	1.450
C8=C9	1.339
C9-C10	1.504
C10-C11	1.462
C11#N12	1.156

angle	value (degrees)
C1-C2-C3	178.3
C2-C3-C4	114.0
C3-C4-C5	124.9
C4-C5-C6	122.8
C5-C6-C7	125.6
C6-C7-C8	125.2
C7-C8-C9	123.0
C8-C9-C10	124.9
C9-C10-C11	113.2
C10-C11-N12	178.9

C#CC/C=C/C=C\C=C\CC(=O)O

bond	length (Å)
C1#C2	1.205
C2-C3	1.460
C3-C4	1.503
C4=C5	1.339
C5-C6	1.450
C6=C7	1.349
C7-C8	1.450
C8=C9	1.340
C9-C10	1.492
C10-C11	1.507
C11=O12	1.201
C11-O13	1.350

angle	value (degrees)
C1-C2-C3	179.7
C2-C3-C4	114.5
C3-C4-C5	125.4
C4-C5-C6	122.6
C5-C6-C7	125.9
C6-C7-C8	126.0
C7-C8-C9	122.8
C8-C9-C10	123.4
C9-C10-C11	112.8
C10-C11-O12	126.2
C10-C11-O13	111.1
O12-C11-O13	122.7

C#CC/C=C/C=C/C=C/CC=C

bond	length (Å)
C1#C2	1.205
C2-C3	1.460
C3-C4	1.503
C4=C5	1.339
C5-C6	1.447
C6=C7	1.347
C7-C8	1.447
C8=C9	1.341
C9-C10	1.499
C10-C11	1.502
C11=C12	1.332

angle	value (degrees)
C1-C2-C3	179.6
C2-C3-C4	114.6
C3-C4-C5	125.6
C4-C5-C6	123.2
C5-C6-C7	123.7
C6-C7-C8	123.6
C7-C8-C9	124.0
C8-C9-C10	124.4
C9-C10-C11	111.7
C10-C11-C12	124.3

C#CC/C=C/C=C/C=C\CC=C

bond	length (Å)
C1#C2	1.205
C2-C3	1.460
C3-C4	1.503
C4=C5	1.339
C5-C6	1.447
C6=C7	1.348
C7-C8	1.448
C8=C9	1.344
C9-C10	1.501
C10-C11	1.502
C11=C12	1.332

angle	value (degrees)
C1-C2-C3	179.9
C2-C3-C4	114.6
C3-C4-C5	125.6
C4-C5-C6	123.0
C5-C6-C7	123.9
C6-C7-C8	122.7
C7-C8-C9	126.6
C8-C9-C10	126.8
C9-C10-C11	111.0
C10-C11-C12	124.4

C#CC/C=C/C=C\C=C/CC=C

bond	length (Å)
C1#C2	1.205
C2-C3	1.460
C3-C4	1.503
C4=C5	1.339
C5-C6	1.449
C6=C7	1.351
C7-C8	1.450
C8=C9	1.345
C9-C10	1.501
C10-C11	1.502
C11=C12	1.332

angle	value (degrees)
C1-C2-C3	179.4
C2-C3-C4	114.5
C3-C4-C5	125.4
C4-C5-C6	122.5
C5-C6-C7	126.3
C6-C7-C8	125.5
C7-C8-C9	125.7
C8-C9-C10	127.0
C9-C10-C11	111.2
C10-C11-C12	124.3

C#CC/C=C/C=C\C=C/CCO

bond	length (Å)
C1#C2	1.205
C2-C3	1.460
C3-C4	1.503
C4=C5	1.339
C5-C6	1.449
C6=C7	1.351
C7-C8	1.451
C8=C9	1.347
C9-C10	1.497
C10-C11	1.527
C11-O12	1.415

angle	value (degrees)
C1-C2-C3	179.7
C2-C3-C4	114.5
C3-C4-C5	125.5
C4-C5-C6	122.3
C5-C6-C7	126.4
C6-C7-C8	125.4
C7-C8-C9	125.5
C8-C9-C10	126.6
C9-C10-C11	110.9
C10-C11-O12	112.0